**Geometry of SC1CCNCC1, C5H11NS, calculated (isolated molecules, Å, at the energy minimum)**

18
SC1CCNCC1 C5H11NS
S 1.5209 -2.2125 -1.1482
C 0.2944 -0.9881 -0.6066
C 0.6046 0.4129 -1.1198
C -0.4510 1.3973 -0.6363
N -0.5052 1.3715 0.8193
C -0.9254 0.0640 1.3053
C 0.1087 -0.9794 0.9060
H 2.5629 -1.6535 -0.5207
H -0.6312 -1.3381 -1.0738
H 0.6552 0.4089 -2.2084
H 1.5796 0.7239 -0.7379
H -1.4199 1.1313 -1.0888
H -0.1997 2.4063 -0.9612
H -1.1400 2.0834 1.1528
H -1.9053 -0.2314 0.8969
H -1.0173 0.1046 2.3900
H 1.0612 -0.7331 1.3805
H -0.1926 -1.9683 1.2509

Rotational constants (GHz): 4.491, 1.414, 1.152